Effects of one substituent (calculated, isolated molecules, 298.15 K, machine-learned potential, ±0.03 eV):

**Bond dissociation enthalpy**

substituent	molecule	product	bond dissociation enthalpy (eV)
chloro	CC(=O)CC(F)Cl	CC(=O)C[C](F)Cl + [H]	4.295
carboxymethyl	CC(=O)CC(F)CC(=O)O	CC(=O)C[C](F)CC(=O)O + [H]	4.277
cyclopropyl	CC(=O)CC(F)C1CC1	CC(=O)C[C](F)C1CC1 + [H]	4.191
H	CC(=O)CCF	CC(=O)C[CH]F + [H]	4.330
chloromethyl	CC(=O)CC(F)CCl	CC(=O)C[C](F)CCl + [H]	4.233
methoxy	COC(F)CC(C)=O	CO[C](F)CC(C)=O + [H]	4.310

substituent	molecule	product	bond dissociation enthalpy (eV)
ethynyl	C#CC1CN(Cc2ccccc2)CCO1	C#C[C]1CN(Cc2ccccc2)CCO1 + [H]	3.750
chloro	ClC1CN(Cc2ccccc2)CCO1	Cl[C]1CN(Cc2ccccc2)CCO1 + [H]	4.201
fluoro	FC1CN(Cc2ccccc2)CCO1	F[C]1CN(Cc2ccccc2)CCO1 + [H]	4.297
acetamido	CC(=O)NC1CN(Cc2ccccc2)CCO1	CC(=O)N[C]1CN(Cc2ccccc2)CCO1 + [H]	4.122
vinyl	C=CC1CN(Cc2ccccc2)CCO1	C=C[C]1CN(Cc2ccccc2)CCO1 + [H]	3.614
hydroxy	OC1CN(Cc2ccccc2)CCO1	O[C]1CN(Cc2ccccc2)CCO1 + [H]	4.146
hydroxymethyl	OCC1CN(Cc2ccccc2)CCO1	OC[C]1CN(Cc2ccccc2)CCO1 + [H]	4.204
ethyl	CCC1CN(Cc2ccccc2)CCO1	CC[C]1CN(Cc2ccccc2)CCO1 + [H]	4.170

**Oxidation of the sulfur atom with hydrogen peroxide with OO**

substituent	molecule	product	reaction enthalpy (eV)
methoxycarbonyl	COC(=O)CSC(=O)CC(F)F	COC(=O)CS(=O)C(=O)CC(F)F + O	-1.774
cyanomethyl	N#CCCSC(=O)CC(F)F	N#CCCS(=O)C(=O)CC(F)F + O	-1.798
dihydroxyboryl	O=C(CC(F)F)SCB(O)O	O=C(CC(F)F)S(=O)CB(O)O + O	-1.731
chloro	O=C(CC(F)F)SCCl	O=C(CC(F)F)S(=O)CCl + O	-1.715
H	CSC(=O)CC(F)F	CS(=O)C(=O)CC(F)F + O	-1.755
chloromethyl	O=C(CC(F)F)SCCCl	O=C(CC(F)F)S(=O)CCCl + O	-1.749